Relaxed molecules, calculated positions (Å). Atoms in the order of the SMILES, hydrogens last

**CC(=O)O[C@@H](CS)C1CCC1**

25
CC(=O)O[C@@H](CS)C1CCC1
C -0.06 3.12 -1.36
C 0.11 2.34 -0.10
O 0.40 2.80 0.98
O -0.12 1.03 -0.31
C 0.03 0.16 0.83
C -1.25 0.23 1.65
S -1.11 -0.59 3.26
C 0.32 -1.22 0.31
C -0.63 -1.86 -0.73
C 0.62 -2.49 -1.39
C 1.49 -1.44 -0.67
H 0.62 2.74 -2.13
H -1.08 3.00 -1.73
H 0.14 4.17 -1.17
H 0.87 0.53 1.43
H -1.53 1.27 1.81
H -2.05 -0.27 1.13
H -0.28 0.30 3.81
H 0.43 -1.89 1.17
H -1.41 -2.52 -0.38
H -1.06 -1.09 -1.37
H 0.65 -2.52 -2.48
H 0.80 -3.49 -1.00
H 1.64 -0.56 -1.29
H 2.44 -1.76 -0.26

**C=CO[C@@H](/C=C\c1ccc(OC)cc1)S(C)(=O)=O**

34
C=CO[C@@H](/C=C\c1ccc(OC)cc1)S(C)(=O)=O
C -0.38 -1.86 -2.27
C -0.96 -1.01 -3.11
O -1.08 0.34 -2.99
C -0.53 0.92 -1.81
C 0.94 1.13 -1.94
C 1.86 0.73 -1.06
C 1.63 0.07 0.23
C 0.66 0.49 1.13
C 0.45 -0.18 2.34
C 1.23 -1.29 2.65
O 1.11 -2.02 3.79
C 0.12 -1.62 4.71
C 2.23 -1.71 1.77
C 2.43 -1.03 0.58
S -1.37 2.51 -1.63
C -3.08 2.09 -1.76
O -1.02 3.35 -2.74
O -1.11 2.95 -0.29
H -0.39 -2.91 -2.52
H 0.12 -1.56 -1.36
H -1.43 -1.33 -4.03
H -0.80 0.33 -0.93
H 1.24 1.60 -2.87
H 2.90 0.87 -1.34
H 0.08 1.38 0.92
H -0.30 0.18 3.02
H 0.31 -0.60 5.07
H 0.18 -2.31 5.54
H -0.88 -1.66 4.26
H 2.84 -2.57 2.03
H 3.21 -1.36 -0.10
H -3.61 3.02 -1.58
H -3.27 1.71 -2.75
H -3.32 1.36 -0.99

**FCSCc1ccco1**

16
FCSCc1ccco1
F -1.27 -1.30 2.56
C -0.32 -1.77 1.67
S 1.24 -0.93 1.85
C 0.76 0.71 1.23
C 0.33 0.71 -0.19
C -0.89 0.77 -0.78
C -0.66 0.67 -2.19
C 0.68 0.56 -2.34
O 1.30 0.58 -1.13
H -0.14 -2.82 1.86
H -0.71 -1.62 0.66
H 1.64 1.33 1.37
H -0.04 1.10 1.85
H -1.83 0.87 -0.26
H -1.40 0.68 -2.97
H 1.32 0.47 -3.20

**O=C(O)C(=O)C(=O)[SiH3]**

12
O=C(O)C(=O)C(=O)[SiH3]
O 0.25 0.10 -2.73
C 0.15 -0.72 -1.86
O 0.49 -2.00 -1.94
C -0.44 -0.36 -0.50
O -1.57 -0.62 -0.19
C 0.48 0.40 0.46
O 1.66 0.49 0.19
Si -0.33 1.10 2.07
H 0.85 -2.15 -2.83
H -0.78 -0.04 2.89
H -1.47 1.95 1.69
H 0.72 1.87 2.74

**OC[C@@H](Cc1cccs1)C(F)(F)F**

22
OC[C@@H](Cc1cccs1)C(F)(F)F
O -2.45 0.15 0.49
C -1.58 0.87 -0.35
C -0.60 -0.02 -1.12
C 0.11 -1.03 -0.21
C 0.94 -0.35 0.83
C 2.19 0.19 0.69
C 2.68 0.80 1.88
C 1.79 0.70 2.91
S 0.36 -0.12 2.43
C -1.28 -0.73 -2.27
F -1.84 0.14 -3.12
F -0.44 -1.48 -2.98
F -2.27 -1.54 -1.85
H -3.06 -0.36 -0.05
H -1.00 1.52 0.30
H -2.13 1.50 -1.05
H 0.14 0.63 -1.59
H 0.76 -1.66 -0.82
H -0.63 -1.68 0.25
H 2.74 0.15 -0.24
H 3.64 1.27 1.96
H 1.90 1.06 3.92

**OCC(=S)CCF**

14
OCC(=S)CCF
O 2.09 -1.25 -1.37
C 1.49 -0.29 -0.55
C 0.20 -0.72 0.10
S -0.45 -2.18 -0.14
C -0.45 0.33 0.95
C -1.63 0.98 0.24
F -1.17 1.63 -0.90
H 1.51 -2.02 -1.36
H 1.26 0.62 -1.12
H 2.17 0.00 0.26
H -0.83 -0.13 1.87
H 0.26 1.11 1.22
H -2.34 0.22 -0.08
H -2.11 1.71 0.87